Conformers, computed (gas phase, atoms numbered as in the SMILES, hydrogens last, machine-learned potential, ±0.4 kJ/mol):

CP(C)[C@H]1CSC[C@H](Cl)C[C@@H]2OCOC[C@H]12:

conformer,shape,energy above the lowest (kJ/mol)
1,C1-P2-C4-C5 159°; C10 on C11 equatorial; C4 on C16 axial,0.0
2,C1-P2-C4-C5 -54°,6.6
3,C1-P2-C4-C5 50°,6.6
4,C1-P2-C4-C5 -44°,7.3
5,C1-P2-C4-C5 51°; C10 on C11 axial; C4 on C16 equatorial,13.2

CP(C)[C@H]1CSC[C@@H](Cl)C[C@H]2OCOC[C@@H]21:

conformer,shape,energy above the lowest (kJ/mol)
1,C1-P2-C4-C5 62°,0.0
2,C1-P2-C4-C5 57°,6.7
3,C1-P2-C4-C5 151°,9.4
4,C1-P2-C4-C5 139°,9.6
5,C1-P2-C4-C5 65°,12.3

CP(C)[C@H]1CSC[C@H]1/C=N/O:

conformer,shape,energy above the lowest (kJ/mol)
1,C1-P2-C4-C5 74°; C7-C8-C9-N10 -121°; C9-N10-O11-H25 179°,0.0
2,C1-P2-C4-C5 69°; C7-C8-C9-N10 -5°; C9-N10-O11-H25 -179°,5.7
3,C1-P2-C4-C5 58°; C7-C8-C9-N10 -127°; C9-N10-O11-H25 -179°,6.0
4,C1-P2-C4-C5 -167°; C7-C8-C9-N10 -121°; C9-N10-O11-H25 -179°,8.3
5,C1-P2-C4-C5 158°; C7-C8-C9-N10 4°; C9-N10-O11-H25 180°,9.4

CP(C)[C@H]1CSC[C@H]1/C=N\O:

conformer,shape,energy above the lowest (kJ/mol)
1,C1-P2-C4-C5 172°; C7-C8-C9-N10 -81°; C9-N10-O11-H25 -179°,0.0
2,C1-P2-C4-C5 44°; C7-C8-C9-N10 -163°; C9-N10-O11-H25 178°,4.7
3,C1-P2-C4-C5 53°; C7-C8-C9-N10 -142°; C9-N10-O11-H25 179°,7.4
4,C1-P2-C4-C5 -170°; C7-C8-C9-N10 -118°; C9-N10-O11-H25 179°,8.6
5,C1-P2-C4-C5 70°; C7-C8-C9-N10 -78°; C9-N10-O11-H25 -178°,9.7

CP(C)[C@H]1CSCC[C@@H]1CN(C(=O)O)c1ncnc2c1CCC2:

conformer,shape,energy above the lowest (kJ/mol)
1,C1-P2-C4-C5 49°; C8-C9-C10-N11 61°; C9-C10-N11-C12 86°; C10-N11-C12-O13 -9°; N11-C12-O14-H40 -179°; P2 on C4 axial; C10 on C9 axial,0.0
2,C1-P2-C4-C5 52°; C8-C9-C10-N11 170°; C9-C10-N11-C12 -63°; C10-N11-C12-O13 162°; N11-C12-O14-H40 178°; P2 on C4 axial; C10 on C9 axial,0.6
3,C1-P2-C4-C5 50°; C8-C9-C10-N11 73°; C9-C10-N11-C12 -86°; C10-N11-C12-O13 160°; N11-C12-O14-H40 178°; P2 on C4 axial; C10 on C9 axial,3.0
4,C1-P2-C4-C5 156°; C8-C9-C10-N11 -64°; C9-C10-N11-C12 106°; C10-N11-C12-O13 166°; N11-C12-O14-H40 178°,7.0
5,C1-P2-C4-C5 162°; C8-C9-C10-N11 162°; C9-C10-N11-C12 -66°; C10-N11-C12-O13 167°; N11-C12-O14-H40 177°,11.3

CP(C)[C@H]1CSCC[C@H]2NCCC[C@H]21:

conformer,shape,energy above the lowest (kJ/mol)
1,C1-P2-C4-C5 74°; C8 on C9 axial; C4 on C14 equatorial,0.0
2,C1-P2-C4-C5 169°; C8 on C9 axial; C4 on C14 equatorial,1.0
3,C1-P2-C4-C5 -40°; C8 on C9 axial; C4 on C14 equatorial,3.8
4,C1-P2-C4-C5 74°; C8 on C9 axial; C4 on C14 equatorial,8.5
5,C1-P2-C4-C5 -30°; C8 on C9 axial; C4 on C14 equatorial,11.4